Computed positions (bohr), a molecule relaxed and distorted. Atoms in the order of the SMILES, hydrogens last

## C[C@@H](CCO)OP(=O)(O)O

Relaxed:
atom x y z
C1 -2.587 0.068 -3.542
C2 -1.208 0.425 -1.071
C3 -2.938 0.588 1.197
C4 -1.545 0.912 3.693
O5 0.026 3.069 3.704
O6 0.451 -1.765 -0.739
P7 3.347 -1.302 -0.491
O8 4.177 0.460 1.474
O9 4.428 -4.059 -0.207
O10 4.132 -0.510 -3.259
H11 -3.717 -1.650 -3.481
H12 -3.839 1.668 -3.880
H13 -1.255 -0.068 -5.100
H14 -0.032 2.117 -1.144
H15 -4.117 -1.108 1.273
H16 -4.181 2.210 0.906
H17 -2.926 1.141 5.203
H18 -0.450 -0.788 4.110
H19 1.670 2.538 3.109
H20 4.902 -4.409 1.510
H21 5.664 0.466 -3.267

0.0054 hartree higher:
atom x y z
C1 -2.587 0.068 -3.542
C2 -1.208 0.425 -1.071
C3 -2.938 0.588 1.197
C4 -1.545 0.912 3.693
O5 0.026 3.069 3.704
O6 0.451 -1.765 -0.739
P7 3.347 -1.302 -0.491
O8 4.177 0.460 1.474
O9 4.428 -4.059 -0.207
O10 4.132 -0.510 -3.259
H11 -3.717 -1.650 -3.481
H12 -3.839 1.668 -3.880
H13 -1.255 -0.068 -5.100
H14 -0.032 2.117 -1.144
H15 -4.021 -0.971 1.266
H16 -4.181 2.210 0.906
H17 -2.926 1.141 5.203
H18 -0.450 -0.788 4.110
H19 1.670 2.538 3.109
H20 4.902 -4.409 1.510
H21 5.664 0.466 -3.267